Computed bond lengths and angles (gas phase, atoms numbered as in the SMILES, hydrogens last)

C=C[C@H](N/C=C\B(O)O)C1CCC1:

| bond | length (Å) |
| --- | --- |
| C1=C2 | 1.332 |
| C2-C3 | 1.507 |
| C3-N4 | 1.445 |
| N4-C5 | 1.359 |
| C5=C6 | 1.358 |
| C6-B7 | 1.531 |
| B7-O8 | 1.374 |
| B7-O9 | 1.379 |
| C3-C10 | 1.518 |
| C10-C11 | 1.545 |
| C11-C12 | 1.545 |
| C12-C13 | 1.545 |
| C13-C10 | 1.543 |

| angle | value (degrees) |
| --- | --- |
| C1-C2-C3 | 124.8 |
| C2-C3-N4 | 113.9 |
| C2-C3-C10 | 110.6 |
| N4-C3-C10 | 109.5 |
| C3-N4-C5 | 121.7 |
| N4-C5-C6 | 126.7 |
| C5-C6-B7 | 124.5 |
| C6-B7-O8 | 124.4 |
| C6-B7-O9 | 119.8 |
| O8-B7-O9 | 115.8 |
| C3-C10-C11 | 118.6 |
| C3-C10-C13 | 118.3 |
| C11-C10-C13 | 88.5 |
| C10-C11-C12 | 88.2 |

C[Si](C)(C)c1ccc(Br)c([Si](C)(C)C)c1:

| bond | length (Å) |
| --- | --- |
| C1-Si2 | 1.867 |
| Si2-C3 | 1.868 |
| Si2-C4 | 1.868 |
| Si2-C5 | 1.875 |
| C5:C6 | 1.397 |
| C6:C7 | 1.391 |
| C7:C8 | 1.387 |
| C8-Br9 | 1.903 |
| C8:C10 | 1.398 |
| C10-Si11 | 1.889 |
| Si11-C12 | 1.871 |
| Si11-C13 | 1.867 |
| Si11-C14 | 1.867 |
| C10:C15 | 1.403 |
| C15:C5 | 1.401 |

| angle | value (degrees) |
| --- | --- |
| C1-Si2-C3 | 110.2 |
| C1-Si2-C4 | 110.2 |
| C1-Si2-C5 | 109.4 |
| C3-Si2-C4 | 109.2 |
| C3-Si2-C5 | 108.9 |
| C4-Si2-C5 | 108.9 |
| Si2-C5-C6 | 122.8 |
| Si2-C5-C15 | 119.9 |
| C6-C5-C15 | 117.3 |
| C5-C6-C7 | 121.1 |
| C6-C7-C8 | 119.2 |
| C7-C8-Br9 | 116.3 |
| C7-C8-C10 | 123.0 |
| Br9-C8-C10 | 120.7 |

c1csc(CS[C@H]2c3c[nH]nc3C[C@H]3CNCC[C@H]32)c1:

| bond | length (Å) |
| --- | --- |
| C1:C2 | 1.365 |
| C2:S3 | 1.714 |
| S3:C4 | 1.721 |
| C4-C5 | 1.491 |
| C5-S6 | 1.816 |
| S6-C7 | 1.823 |
| C7-C8 | 1.494 |
| C8:C9 | 1.378 |
| C9:N10 | 1.351 |
| N10:N11 | 1.347 |
| N11:C12 | 1.329 |
| C12-C13 | 1.491 |
| C13-C14 | 1.535 |
| C14-C15 | 1.527 |
| C15-N16 | 1.457 |
| N16-C17 | 1.459 |
| C17-C18 | 1.522 |
| C18-C19 | 1.526 |
| C4:C20 | 1.368 |
| C20:C1 | 1.423 |
| C19-C7 | 1.539 |
| C12:C8 | 1.411 |
| C19-C14 | 1.542 |

| angle | value (degrees) |
| --- | --- |
| C2-C1-C20 | 112.2 |
| C1-C2-S3 | 111.8 |
| C2-S3-C4 | 92.1 |
| S3-C4-C5 | 122.0 |
| S3-C4-C20 | 110.9 |
| C5-C4-C20 | 127.1 |
| C4-C5-S6 | 114.9 |
| C5-S6-C7 | 100.6 |
| S6-C7-C8 | 109.6 |
| S6-C7-C19 | 115.3 |
| C8-C7-C19 | 109.9 |
| C7-C8-C9 | 132.2 |
| C7-C8-C12 | 123.0 |
| C9-C8-C12 | 104.8 |

CO[C@H]1CCC[C@]1(Br)CNc1ccnnc1:

| bond | length (Å) |
| --- | --- |
| C1-O2 | 1.414 |
| O2-C3 | 1.403 |
| C3-C4 | 1.533 |
| C4-C5 | 1.546 |
| C5-C6 | 1.540 |
| C6-C7 | 1.521 |
| C7-Br8 | 1.965 |
| C7-C9 | 1.527 |
| C9-N10 | 1.448 |
| N10-C11 | 1.371 |
| C11:C12 | 1.386 |
| C12:C13 | 1.392 |
| C13:N14 | 1.329 |
| N14:N15 | 1.339 |
| N15:C16 | 1.320 |
| C7-C3 | 1.524 |
| C16:C11 | 1.409 |

| angle | value (degrees) |
| --- | --- |
| C1-O2-C3 | 112.2 |
| O2-C3-C4 | 115.8 |
| O2-C3-C7 | 111.6 |
| C4-C3-C7 | 104.8 |
| C3-C4-C5 | 105.0 |
| C4-C5-C6 | 105.8 |
| C5-C6-C7 | 104.9 |
| C6-C7-Br8 | 108.5 |
| C6-C7-C9 | 115.8 |
| C6-C7-C3 | 101.9 |
| Br8-C7-C9 | 105.6 |
| Br8-C7-C3 | 109.4 |
| C9-C7-C3 | 115.4 |
| C7-C9-N10 | 112.7 |

CO[C@H]1CCC[C@@]1(Br)CNc1ccnnc1:

| bond | length (Å) |
| --- | --- |
| C1-O2 | 1.416 |
| O2-C3 | 1.417 |
| C3-C4 | 1.533 |
| C4-C5 | 1.548 |
| C5-C6 | 1.537 |
| C6-C7 | 1.521 |
| C7-Br8 | 1.977 |
| C7-C9 | 1.522 |
| C9-N10 | 1.448 |
| N10-C11 | 1.376 |
| C11:C12 | 1.387 |
| C12:C13 | 1.389 |
| C13:N14 | 1.331 |
| N14:N15 | 1.336 |
| N15:C16 | 1.324 |
| C7-C3 | 1.532 |
| C16:C11 | 1.408 |

| angle | value (degrees) |
| --- | --- |
| C1-O2-C3 | 112.6 |
| O2-C3-C4 | 111.5 |
| O2-C3-C7 | 105.2 |
| C4-C3-C7 | 104.1 |
| C3-C4-C5 | 105.9 |
| C4-C5-C6 | 105.9 |
| C5-C6-C7 | 104.9 |
| C6-C7-Br8 | 108.5 |
| C6-C7-C9 | 114.6 |
| C6-C7-C3 | 103.0 |
| Br8-C7-C9 | 107.7 |
| Br8-C7-C3 | 106.5 |
| C9-C7-C3 | 116.1 |
| C7-C9-N10 | 114.5 |

CO[C@]12CCC[C@@H]1CCC[C@]2(CCO)NN:

| bond | length (Å) |
| --- | --- |
| C1-O2 | 1.414 |
| O2-C3 | 1.443 |
| C3-C4 | 1.531 |
| C4-C5 | 1.546 |
| C5-C6 | 1.541 |
| C6-C7 | 1.526 |
| C7-C8 | 1.528 |
| C8-C9 | 1.535 |
| C9-C10 | 1.524 |
| C10-C11 | 1.547 |
| C11-C12 | 1.535 |
| C12-C13 | 1.525 |
| C13-O14 | 1.418 |
| C11-N15 | 1.478 |
| N15-N16 | 1.465 |
| C7-C3 | 1.536 |
| C11-C3 | 1.575 |

| angle | value (degrees) |
| --- | --- |
| C1-O2-C3 | 119.7 |
| O2-C3-C4 | 113.3 |
| O2-C3-C7 | 104.9 |
| O2-C3-C11 | 107.5 |
| C4-C3-C7 | 102.1 |
| C4-C3-C11 | 118.0 |
| C7-C3-C11 | 110.2 |
| C3-C4-C5 | 106.0 |
| C4-C5-C6 | 105.7 |
| C5-C6-C7 | 104.9 |
| C6-C7-C8 | 115.7 |
| C6-C7-C3 | 103.3 |
| C8-C7-C3 | 112.9 |
| C7-C8-C9 | 111.3 |